## Effects of one substituent, computed (isolated molecules, 298.15 K, ±0.5 kcal/mol)

### Bond dissociation enthalpy

| substituent | molecule | product | bond dissociation enthalpy (kcal/mol) |
| --- | --- | --- | --- |
| acetamido | CCNCNC(C)=O | [CH2]C + CC(=O)NC[NH] | 82.8 |
| trifluoromethyl | CCNCC(F)(F)F | [CH2]C + [NH]CC(F)(F)F | 84.0 |
| methyl | CCNCC | [CH2]C + CC[NH] | 82.1 |
| ethyl | CCCNCC | CCC[NH] + [CH2]C | 81.9 |
| hydroxy | CCNCO | [CH2]C + [NH]CO | 83.1 |

### Deprotonation enthalpy

| substituent | molecule | product | deprotonation enthalpy (kcal/mol) |
| --- | --- | --- | --- |
| carbamoyl | CS(=O)(=O)c1cccc(NCC(N)=O)c1 | CS(=O)(=O)c1cccc(N[CH-]C(N)=O)c1 | 356.5 |
| methylsulfonyl | CS(=O)(=O)CNc1cccc(S(C)(=O)=O)c1 | CS(=O)(=O)[CH-]Nc1cccc(S(C)(=O)=O)c1 | 351.2 |
| methoxycarbonyl | COC(=O)CNc1cccc(S(C)(=O)=O)c1 | COC(=O)[CH-]Nc1cccc(S(C)(=O)=O)c1 | 354.2 |
| carboxy | CS(=O)(=O)c1cccc(NCC(=O)O)c1 | CS(=O)(=O)c1cccc(N[CH-]C(=O)O)c1 | 351.2 |
| acetyl | CC(=O)CNc1cccc(S(C)(=O)=O)c1 | CC(=O)[CH-]Nc1cccc(S(C)(=O)=O)c1 | 347.4 |

### Loss of hydrogen from the alcohol

| substituent | molecule | product | reaction enthalpy (kcal/mol) |
| --- | --- | --- | --- |
| formyl | CC(O)CC=O | CC(=O)CC=O + [H][H] | 17.7 |
| bromo | CC(O)CBr | CC(=O)CBr + [H][H] | 18.0 |
| azido | CC(O)CN=[N+]=[N-] | CC(=O)CN=[N+]=[N-] + [H][H] | 17.0 |
| ethyl | CCCC(C)O | CCCC(C)=O + [H][H] | 13.2 |
| diazomethyl | CC(O)CC=[N+]=[N-] | CC(=O)CC=[N+]=[N-] + [H][H] | 15.5 |